Enthalpies of isomers, computed (gas phase, 298.15 K, machine-learned potential, ±1 kJ/mol)

**C14H21NO**

{"isomer": "CN(C)[C@H]1CC[C@H](Oc2ccccc2)CC1", "relative_enthalpy_kj_per_mol": 0}
{"isomer": "CN(C)[C@H]1CC[C@@H](Oc2ccccc2)CC1", "relative_enthalpy_kj_per_mol": 0}

**C7H10NO2P**

{"isomer": "C#C/C=N/OC(=O)CP(C)C", "relative_enthalpy_kj_per_mol": 2}
{"isomer": "C#C/C=N\\OC(=O)CP(C)C", "relative_enthalpy_kj_per_mol": 0}